## Conformers (calculated, isolated molecules, atoms numbered as in the SMILES, hydrogens last, ±0.004 eV)

### O=C(O)NC(=O)[C@@]1([N+](=O)[O-])CO[C@@H]2NCC[C@@H](S)[C@@H]21

| conformer | shape | relative energy (eV) |
| --- | --- | --- |
| 1 | O1-C2-O3-H20 -178°; O1-C2-N4-C5 177°; C2-N4-C5-O6 3°; N4-C5-C7-N8 102°; C5-C7-N8-O9 131°; O12 on C13 equatorial; S18 on C17 axial; C7 on C19 axial; hydrogen bond O3-H···O6 1.71 Å | 0.000 |
| 2 | O1-C2-O3-H20 -177°; O1-C2-N4-C5 177°; C2-N4-C5-O6 2°; N4-C5-C7-N8 99°; C5-C7-N8-O9 -28°; hydrogen bond O3-H···O6 1.71 Å | 0.064 |
| 3 | O1-C2-O3-H20 177°; O1-C2-N4-C5 -175°; C2-N4-C5-O6 -4°; N4-C5-C7-N8 12°; C5-C7-N8-O9 -57°; hydrogen bond O3-H···O6 1.70 Å; hydrogen bond N4-H···O9 1.96 Å | 0.065 |
| 4 | O1-C2-O3-H20 1°; O1-C2-N4-C5 -10°; C2-N4-C5-O6 5°; N4-C5-C7-N8 70°; C5-C7-N8-O9 -4°; O12 on C13 axial; S18 on C17 equatorial; C7 on C19 equatorial | 0.084 |
| 5 | O1-C2-O3-H20 -180°; O1-C2-N4-C5 180°; C2-N4-C5-O6 1°; N4-C5-C7-N8 48°; C5-C7-N8-O9 -72°; hydrogen bond O3-H···O6 1.72 Å; hydrogen bond N4-H···O9 2.05 Å | 0.094 |

### O=C(O)NC(=O)[C@@]1([N+](=O)[O-])CO[C@@H]2NCC[C@H](S)[C@H]21

| conformer | shape | relative energy (eV) |
| --- | --- | --- |
| 1 | O1-C2-O3-H20 178°; O1-C2-N4-C5 -178°; C2-N4-C5-O6 2°; N4-C5-C7-N8 53°; C5-C7-N8-O9 -150°; O12 on C13 equatorial; S18 on C17 equatorial; C7 on C19 equatorial; hydrogen bond O3-H···O6 1.71 Å | 0.000 |
| 2 | O1-C2-O3-H20 -179°; O1-C2-N4-C5 179°; C2-N4-C5-O6 1°; N4-C5-C7-N8 5°; C5-C7-N8-O9 -178°; O12 on C13 equatorial; S18 on C17 equatorial; C7 on C19 equatorial; hydrogen bond O3-H···O6 1.69 Å; hydrogen bond N4-H···O10 1.84 Å | 0.102 |
| 3 | O1-C2-O3-H20 1°; O1-C2-N4-C5 -8°; C2-N4-C5-O6 -180°; N4-C5-C7-N8 -62°; C5-C7-N8-O9 -18°; O12 on C13 equatorial; S18 on C17 equatorial; C7 on C19 equatorial | 0.131 |
| 4 | O1-C2-O3-H20 1°; O1-C2-N4-C5 4°; C2-N4-C5-O6 7°; N4-C5-C7-N8 46°; C5-C7-N8-O9 45°; O12 on C13 equatorial; S18 on C17 equatorial; C7 on C19 equatorial | 0.196 |

### O=C(O)NC(=O)c1cccc(S(=O)(=O)c2c[nH]cn2)c1

| conformer | shape | relative energy (eV) |
| --- | --- | --- |
| 1 | O1-C2-O3-H21 178°; O1-C2-N4-C5 -177°; C2-N4-C5-O6 0°; N4-C5-C7-C8 -155°; C10-C11-S12-O13 -3°; hydrogen bond O3-H···O6 1.69 Å | 0.000 |
| 2 | O1-C2-O3-H21 -178°; O1-C2-N4-C5 178°; C2-N4-C5-O6 -1°; N4-C5-C7-C8 155°; C10-C11-S12-O13 6°; hydrogen bond O3-H···O6 1.69 Å | 0.000 |
| 3 | O1-C2-O3-H21 -179°; O1-C2-N4-C5 -179°; C2-N4-C5-O6 -3°; N4-C5-C7-C8 162°; C10-C11-S12-O13 -27°; hydrogen bond O3-H···O6 1.68 Å | 0.026 |
| 4 | O1-C2-O3-H21 -178°; O1-C2-N4-C5 179°; C2-N4-C5-O6 -1°; N4-C5-C7-C8 -25°; C10-C11-S12-O13 28°; hydrogen bond O3-H···O6 1.68 Å | 0.051 |

### O=C(O)NC(=O)c1ccccc1

| conformer | shape | relative energy (eV) |
| --- | --- | --- |
| 1 | O1-C2-O3-H13 178°; O1-C2-N4-C5 -180°; C2-N4-C5-O6 2°; N4-C5-C7-C8 23°; hydrogen bond O3-H···O6 1.68 Å | 0.000 |
| 2 | O1-C2-O3-H13 0°; O1-C2-N4-C5 173°; C2-N4-C5-O6 -6°; N4-C5-C7-C8 155° | 0.289 |

### O=C(O)NC(=O)c1cnsn1

| conformer | shape | relative energy (eV) |
| --- | --- | --- |
| 1 | O1-C2-O3-H12 -180°; O1-C2-N4-C5 180°; C2-N4-C5-O6 0°; N4-C5-C7-C8 179°; hydrogen bond O3-H···O6 1.72 Å | 0.000 |
| 2 | O1-C2-O3-H12 0°; O1-C2-N4-C5 -1°; C2-N4-C5-O6 0°; N4-C5-C7-C8 -179° | 0.227 |

### O=C(O)NC(=O)c1csc(S(=O)(=O)c2ccns2)n1

| conformer | shape | relative energy (eV) |
| --- | --- | --- |
| 1 | O1-C2-O3-H20 180°; O1-C2-N4-C5 180°; C2-N4-C5-O6 1°; N4-C5-C7-C8 -179°; S9-C10-S11-O12 135°; hydrogen bond O3-H···O6 1.72 Å | 0.000 |
| 2 | O1-C2-O3-H20 180°; O1-C2-N4-C5 -180°; C2-N4-C5-O6 0°; N4-C5-C7-C8 179°; S9-C10-S11-O12 -3°; hydrogen bond O3-H···O6 1.71 Å | 0.001 |
| 3 | O1-C2-O3-H20 180°; O1-C2-N4-C5 180°; C2-N4-C5-O6 1°; N4-C5-C7-C8 -179°; S9-C10-S11-O12 133°; hydrogen bond O3-H···O6 1.71 Å | 0.010 |
| 4 | O1-C2-O3-H20 0°; O1-C2-N4-C5 0°; C2-N4-C5-O6 0°; N4-C5-C7-C8 179°; S9-C10-S11-O12 -3° | 0.241 |